Effects of one substituent (computed, isolated molecules, 298.15 K, ±0.03 eV)

Addition of hydrogen cyanide to the carbonyl group with C#N:

substituent	molecule	product	reaction enthalpy (eV)
cyclopropyl	O=C(O)CC(=O)CC1CC1	N#CC(O)(CC(=O)O)CC1CC1	-0.606
carbamoyl	NC(=O)CC(=O)CC(=O)O	N#CC(O)(CC(N)=O)CC(=O)O	-0.590
H	CC(=O)CC(=O)O	CC(O)(C#N)CC(=O)O	-0.582
4-(trifluoromethyl)phenyl	O=C(O)CC(=O)Cc1ccc(C(F)(F)F)cc1	N#CC(O)(CC(=O)O)Cc1ccc(C(F)(F)F)cc1	-0.581
dimethylamino	CN(C)CC(=O)CC(=O)O	CN(C)CC(O)(C#N)CC(=O)O	-0.519
2-hydroxyethyl	O=C(O)CC(=O)CCCO	N#CC(O)(CCCO)CC(=O)O	-0.500
isopropyl	CC(C)CC(=O)CC(=O)O	CC(C)CC(O)(C#N)CC(=O)O	-0.470
dihydroxyboryl	O=C(O)CC(=O)CB(O)O	N#CC(O)(CB(O)O)CC(=O)O	-0.299

Bond dissociation enthalpy:

substituent	molecule	product	bond dissociation enthalpy (eV)
carboxy	CC(NC(=O)c1ccccc1)C(=O)O	C[CH]C(=O)O + [NH]C(=O)c1ccccc1	3.836
carbamoyl	CC(NC(=O)c1ccccc1)C(N)=O	C[CH]C(N)=O + [NH]C(=O)c1ccccc1	3.958
acetamido	CC(=O)NC(C)NC(=O)c1ccccc1	C[CH]NC(C)=O + [NH]C(=O)c1ccccc1	3.992
cyclopropyl	CC(NC(=O)c1ccccc1)C1CC1	C[CH]C1CC1 + [NH]C(=O)c1ccccc1	4.049
bromo	CC(Br)NC(=O)c1ccccc1	C[CH]Br + [NH]C(=O)c1ccccc1	4.097
methoxy	COC(C)NC(=O)c1ccccc1	C[CH]OC + [NH]C(=O)c1ccccc1	4.134
acetoxy	CC(=O)OC(C)NC(=O)c1ccccc1	C[CH]OC(C)=O + [NH]C(=O)c1ccccc1	4.183
benzyl	CC(Cc1ccccc1)NC(=O)c1ccccc1	C[CH]Cc1ccccc1 + [NH]C(=O)c1ccccc1	4.188

substituent	molecule	product	bond dissociation enthalpy (eV)
cyano	C=CC(Br)CC#N	C=C[CH]CC#N + [Br]	2.436
H	C=CC(C)Br	C=C[CH]C + [Br]	2.447
vinyl	C=CCC(Br)C=C	C=C[CH]CC=C + [Br]	2.486
methyl	C=CC(Br)CC	C=C[CH]CC + [Br]	2.503
carboxymethyl	C=CC(Br)CCC(=O)O	C=C[CH]CCC(=O)O + [Br]	2.517
benzyl	C=CC(Br)CCc1ccccc1	C=C[CH]CCc1ccccc1 + [Br]	2.538
acetamido	C=CC(Br)CNC(C)=O	C=C[CH]CNC(C)=O + [Br]	2.581